## Enthalpies of isomers, calculated (isolated molecules, 298.15 K)

### C12H22N5O3P (±1.3 kJ/mol)

isomer: ΔH relative to the lowest isomer listed (kJ/mol)
CC(=O)N[C@@H]1NC[C@H](OCP(C)C)C[C@H]1Cc1nnon1: 0
CC(=O)N[C@@H]1NC[C@@H](OCP(C)C)C[C@@H]1Cc1nnon1: 6
CC(=O)N[C@@H]1NC[C@@H](OCP(C)C)C[C@H]1Cc1nnon1: 8
CC(=O)N[C@@H]1NC[C@H](OCP(C)C)C[C@@H]1Cc1nnon1: 10

### C11H10N2O (±3 kJ/mol)

NC(=O)c1ccc2ccc(N)cc2c1: 0
CC(=O)Nc1cnc2ccccc2c1: 40
O=C(Nc1ccc[nH]1)c1ccccc1: 77
Nc1cccc(C(=O)c2ccc[nH]2)c1: 91
OC(c1ccncc1)c1ccncc1: 154

### C15H25NO (±1.1 kJ/mol)

C#C[C@@H]1C[C@@H]2[C@@H](C(C)(C)C)CO[C@]2(N(C)C)C1: 0
C#C[C@@H]1C[C@@H]2[C@H](C(C)(C)C)CO[C@]2(N(C)C)C1: 10
C#C[C@@H]1C[C@@H]2[C@@H](C(C)(C)C)CO[C@@]2(N(C)C)C1: 71
C#C[C@@H]1C[C@@H]2[C@H](C(C)(C)C)CO[C@@]2(N(C)C)C1: 97